## Calculated heats of reaction (isolated molecules, 298.15 K, ±0.6 kcal/mol)

reaction	type	heat of reaction (kcal/mol)
NNCSC1CCCO1 + OO (hydrogen peroxide) → NNCS(=O)C1CCCO1 + O (water)	oxidation of the sulfur atom with hydrogen peroxide	-50.1
NNCSC1CCCO1 + ClCl (chlorine) → NNCSC1OCCC1Cl + Cl (hydrogen chloride)	chlorination of a saturated carbon	-26.4
NNCSC1CCCO1 + ClCl (chlorine) → NNCSC1CC(Cl)CO1 + Cl (hydrogen chloride)	chlorination of a saturated carbon	-28.1